Enthalpies of isomers (calculated, isolated molecules, 298.15 K, ±0.3 kcal/mol)

**C15H20ClN5O3**

isomer: ΔH relative to the lowest isomer listed (kcal/mol)
- CC[C@H]1CCC[C@H](C(=O)C[C@@H](N)c2nc(Cl)nn2C#C/C=N\O)O1: 0.0
- CC[C@H]1CCC[C@@H](C(=O)C[C@H](N)c2nc(Cl)nn2C#C/C=N/O)O1: 2.4
- CC[C@H]1CCC[C@H](C(=O)C[C@H](N)c2nc(Cl)nn2C#C/C=N\O)O1: 3.0
- CC[C@H]1CCC[C@H](C(=O)C[C@H](N)c2nc(Cl)nn2C#C/C=N/O)O1: 6.7

**C12H21N5O3**

- CC[C@]1(C(N)=O)[C@@H](Nc2cnno2)C[C@H](CN)[C@H]1CO: 0.0
- CC[C@]1(C(N)=O)[C@@H](Nc2cnno2)C[C@@H](CN)[C@H]1CO: 2.5
- CC[C@]1(C(N)=O)[C@H](Nc2cnno2)C[C@@H](CN)[C@H]1CO: 4.3
- CC[C@]1(C(N)=O)[C@H](Nc2cnno2)C[C@H](CN)[C@H]1CO: 4.7